Calculated positions (Å), relaxed molecules. Atoms in the order of the SMILES, hydrogens last

**CC(C)(C)[C@@H]1C=CC2=CC=C[C@H]21**

Double bonds: C6=C7, C8=C9, C10=C11

atom x y z
C1 1.885 -0.214 -1.944
C2 0.470 -0.226 -1.364
C3 -0.171 -1.584 -1.644
C4 -0.349 0.869 -2.045
C5 0.546 0.063 0.145
C6 1.189 -1.028 0.989
C7 0.606 -1.154 2.197
C8 -0.489 -0.205 2.278
C9 -1.061 0.617 3.184
C10 -1.733 1.692 2.447
C11 -1.536 1.545 1.116
C12 -0.804 0.258 0.884
H13 2.508 -0.990 -1.499
H14 1.855 -0.388 -3.019
H15 2.367 0.749 -1.770
H16 -0.189 -1.771 -2.719
H17 0.388 -2.393 -1.171
H18 -1.199 -1.631 -1.285
H19 0.071 1.855 -1.839
H20 -1.383 0.861 -1.700
H21 -0.355 0.721 -3.126
H22 1.133 0.980 0.274
H23 2.048 -1.595 0.660
H24 0.938 -1.805 2.991
H25 -0.967 0.570 4.258
H26 -2.295 2.487 2.912
H27 -1.956 2.169 0.343
H28 -1.520 -0.450 0.446

**CC(C)(C)[C@@H]1CO[C@@H](P(=O)(O)O)C1**

Double bond: P9=O10

atom x y z
C1 0.041 2.196 -1.283
C2 -0.972 1.268 -0.613
C3 -2.054 0.901 -1.631
C4 -1.623 2.007 0.556
C5 -0.249 -0.019 -0.187
C6 -1.113 -1.106 0.437
O7 -0.203 -1.998 1.096
C8 1.042 -1.312 1.342
P9 2.278 -2.232 0.384
O10 2.380 -1.844 -1.022
O11 1.894 -3.733 0.702
O12 3.637 -2.081 1.189
C13 0.850 0.126 0.868
H14 0.811 2.515 -0.580
H15 -0.457 3.090 -1.661
H16 0.531 1.698 -2.119
H17 -2.836 0.290 -1.179
H18 -2.524 1.803 -2.026
H19 -1.628 0.346 -2.468
H20 -0.887 2.337 1.289
H21 -2.365 1.396 1.067
H22 -2.132 2.897 0.183
H23 0.219 -0.447 -1.079
H24 -1.671 -1.690 -0.291
H25 -1.805 -0.700 1.178
H26 1.281 -1.383 2.404
H27 0.933 -3.827 0.680
H28 4.337 -1.787 0.599
H29 0.518 0.745 1.701
H30 1.767 0.547 0.461